Enthalpies of homolysis (computed, gas phase, 298.15 K, from a machine-learned potential, ±0.02 eV):

**Brc1c[nH]c(Br)n1**

bond: radicals formed, enthalpy of homolysis (eV)
C-Br: Brc1c[nH][c]n1 + [Br], 3.641
C-Br: [Br] + Brc1n[c]c[nH]1, 3.680
N-H: BrC1=C[N]C(Br)=N1 + [H], 3.902
C-H: Brc1[c][nH]c(Br)n1 + [H], 5.295

**Brc1c[nH]c(C2CC2)n1**

C-Br: [Br] + [c]1c[nH]c(C2CC2)n1, 3.702
N-H: BrC1=C[N]C(C2CC2)=N1 + [H], 3.809
C-H: Brc1c[nH]c([C]2CC2)n1 + [H], 4.329
C-H: Brc1c[nH]c(C2[CH]C2)n1 + [H], 4.757
C-C: Brc1c[nH][c]n1 + [CH]1CC1, 5.238
C-H: Brc1[c][nH]c(C2CC2)n1 + [H], 5.290

**Brc1c[nH]c(Cc2ccccc2)n1**

C-H: Brc1c[nH]c([CH]c2ccccc2)n1 + [H], 3.588
C-Br: [Br] + [c]1c[nH]c(Cc2ccccc2)n1, 3.700
C-C: [CH2]c1nc(Br)c[nH]1 + [c]1ccccc1, 3.966
N-H: BrC1=C[N]C(Cc2ccccc2)=N1 + [H], 3.980
C-C: Brc1c[nH][c]n1 + [CH2]c1ccccc1, 4.301
C-H: Brc1c[nH]c(Cc2[c]cccc2)n1 + [H], 4.887
C-H: Brc1c[nH]c(Cc2c[c]ccc2)n1 + [H], 4.892
C-H: Brc1c[nH]c(Cc2cc[c]cc2)n1 + [H], 4.903
C-H: Brc1[c][nH]c(Cc2ccccc2)n1 + [H], 5.287

**Brc1c[nH]cn1**

C-Br: [Br] + [c]1c[nH]cn1, 3.683
N-H: BrC1=C[N]C=N1 + [H], 4.044
C-H: Brc1c[nH][c]n1 + [H], 5.097
C-H: Brc1[c][nH]cn1 + [H], 5.293

**Brc1nc(-c2ccccc2)c[nH]1**

C-Br: [Br] + [c]1nc(-c2ccccc2)c[nH]1, 3.640
N-H: BrC1=NC(c2ccccc2)=C[N]1 + [H], 3.797
C-H: Brc1nc(-c2c[c]ccc2)c[nH]1 + [H], 4.881
C-H: Brc1nc(-c2cc[c]cc2)c[nH]1 + [H], 4.898
C-H: Brc1nc(-c2[c]cccc2)c[nH]1 + [H], 4.960
C-H: Brc1nc(-c2ccccc2)[c][nH]1 + [H], 5.206
C-C: Brc1n[c]c[nH]1 + [c]1ccccc1, 5.432

**Brc1nc(Cc2ccccc2)c[nH]1**

C-H: Brc1nc([CH]c2ccccc2)c[nH]1 + [H], 3.596
C-Br: [Br] + [c]1nc(Cc2ccccc2)c[nH]1, 3.638
N-H: BrC1=NC(Cc2ccccc2)=C[N]1 + [H], 3.948
C-C: [CH2]c1c[nH]c(Br)n1 + [c]1ccccc1, 4.008
C-C: Brc1n[c]c[nH]1 + [CH2]c1ccccc1, 4.262
C-H: Brc1nc(Cc2c[c]ccc2)c[nH]1 + [H], 4.881
C-H: Brc1nc(Cc2[c]cccc2)c[nH]1 + [H], 4.891
C-H: Brc1nc(Cc2cc[c]cc2)c[nH]1 + [H], 4.895
C-H: Brc1nc(Cc2ccccc2)[c][nH]1 + [H], 5.251

**Brc1ncc[nH]1**

C-Br: [Br] + [c]1ncc[nH]1, 3.637
N-H: BrC1=NC=C[N]1 + [H], 4.035
C-H: Brc1n[c]c[nH]1 + [H], 5.119
C-H: Brc1nc[c][nH]1 + [H], 5.226

**C#Cc1c[nH]c(Br)n1**

C-Br: C#Cc1c[nH][c]n1 + [Br], 3.628
N-H: C#CC1=C[N]C(Br)=N1 + [H], 3.926
C-H: C#Cc1[c][nH]c(Br)n1 + [H], 5.258
C-H: [C]#Cc1c[nH]c(Br)n1 + [H], 5.603
C-C: [C]#C + Brc1n[c]c[nH]1, 6.256